Calculated bond dissociation enthalpy by substituent (isolated molecules, 298.15 K, machine-learned potential, ±2 kJ/mol)

| substituent | molecule | product | bond dissociation enthalpy (kJ/mol) |
| --- | --- | --- | --- |
| 2-thienyl | C(=Cc1cccs1)=CC1CC1 | [C](=C=CC1CC1)c1cccs1 + [H] | 350.8 |
| carboxymethyl | O=C(O)CC=C=CC1CC1 | O=C(O)C[C]=C=CC1CC1 + [H] | 364.6 |
| methoxymethyl | COCC=C=CC1CC1 | COC[C]=C=CC1CC1 + [H] | 365.1 |
| dimethylamino | CN(C)C=C=CC1CC1 | CN(C)[C]=C=CC1CC1 + [H] | 375.0 |
| methyl | CC=C=CC1CC1 | C[C]=C=CC1CC1 + [H] | 356.6 |
| methylthio | CSC=C=CC1CC1 | CS[C]=C=CC1CC1 + [H] | 364.2 |
| amino | NC=C=CC1CC1 | N[C]=C=CC1CC1 + [H] | 373.3 |
| H | C=C=CC1CC1 | [CH]=C=CC1CC1 + [H] | 367.7 |
| phenoxy | C(=COc1ccccc1)=CC1CC1 | [C](=C=CC1CC1)Oc1ccccc1 + [H] | 395.8 |

| substituent | molecule | product | bond dissociation enthalpy (kJ/mol) |
| --- | --- | --- | --- |
| carbamoyl | NC(=O)CCc1cccc(N)c1 | NC(=O)CCc1[c]ccc(N)c1 + [H] | 474.5 |
| carboxy | Nc1cccc(CCC(=O)O)c1 | Nc1cc[c]c(CCC(=O)O)c1 + [H] | 473.9 |
| H | CCc1cccc(N)c1 | CCc1[c]ccc(N)c1 + [H] | 475.0 |
| bromo | Nc1cccc(CCBr)c1 | Nc1cc[c]c(CCBr)c1 + [H] | 476.1 |
| trifluoromethyl | Nc1cccc(CCC(F)(F)F)c1 | Nc1cc[c]c(CCC(F)(F)F)c1 + [H] | 476.0 |
| ethynyl | C#CCCc1cccc(N)c1 | C#CCCc1[c]ccc(N)c1 + [H] | 475.3 |
| ethyl | CCCCc1cccc(N)c1 | CCCCc1[c]ccc(N)c1 + [H] | 474.7 |
| acetoxy | CC(=O)OCCc1cccc(N)c1 | CC(=O)OCCc1[c]ccc(N)c1 + [H] | 475.6 |
| vinyl | C=CCCc1cccc(N)c1 | C=CCCc1[c]ccc(N)c1 + [H] | 474.7 |
| fluoro | Nc1cccc(CCF)c1 | Nc1cc[c]c(CCF)c1 + [H] | 475.9 |
| methoxycarbonyl | COC(=O)CCc1cccc(N)c1 | COC(=O)CCc1[c]ccc(N)c1 + [H] | 474.7 |
| chloro | Nc1cccc(CCCl)c1 | Nc1cc[c]c(CCCl)c1 + [H] | 475.8 |
| hydroxymethyl | Nc1cccc(CCCO)c1 | Nc1cc[c]c(CCCO)c1 + [H] | 474.5 |
| benzyl | Nc1cccc(CCCc2ccccc2)c1 | Nc1cc[c]c(CCCc2ccccc2)c1 + [H] | 473.7 |
| phenyl | Nc1cccc(CCc2ccccc2)c1 | Nc1cc[c]c(CCc2ccccc2)c1 + [H] | 474.8 |
| dimethylamino | CN(C)CCc1cccc(N)c1 | CN(C)CCc1[c]ccc(N)c1 + [H] | 475.3 |
| formyl | Nc1cccc(CCC=O)c1 | Nc1cc[c]c(CCC=O)c1 + [H] | 474.2 |
| methylsulfonyl | CS(=O)(=O)CCc1cccc(N)c1 | CS(=O)(=O)CCc1[c]ccc(N)c1 + [H] | 475.0 |
| isopropyl | CC(C)CCc1cccc(N)c1 | CC(C)CCc1[c]ccc(N)c1 + [H] | 474.6 |
| tert-butyl | CC(C)(C)CCc1cccc(N)c1 | CC(C)(C)CCc1[c]ccc(N)c1 + [H] | 475.0 |
| methyl | CCCc1cccc(N)c1 | CCCc1[c]ccc(N)c1 + [H] | 474.7 |
| methylthio | CSCCc1cccc(N)c1 | CSCCc1[c]ccc(N)c1 + [H] | 474.7 |
| cyano | N#CCCc1cccc(N)c1 | N#CCCc1[c]ccc(N)c1 + [H] | 475.1 |
| amino | NCCc1cccc(N)c1 | NCCc1[c]ccc(N)c1 + [H] | 474.8 |
| mercapto | Nc1cccc(CCS)c1 | Nc1cc[c]c(CCS)c1 + [H] | 474.9 |
| hydroxy | Nc1cccc(CCO)c1 | Nc1cc[c]c(CCO)c1 + [H] | 475.4 |
| methoxy | COCCc1cccc(N)c1 | COCCc1[c]ccc(N)c1 + [H] | 475.6 |
| aminomethyl | NCCCc1cccc(N)c1 | NCCCc1[c]ccc(N)c1 + [H] | 474.4 |
| acetyl | CC(=O)CCc1cccc(N)c1 | CC(=O)CCc1[c]ccc(N)c1 + [H] | 474.9 |
| cyclopropyl | Nc1cccc(CCC2CC2)c1 | Nc1cc[c]c(CCC2CC2)c1 + [H] | 474.7 |
| acetamido | CC(=O)NCCc1cccc(N)c1 | CC(=O)NCCc1[c]ccc(N)c1 + [H] | 474.9 |
| nitro | Nc1cccc(CC[N+](=O)[O-])c1 | Nc1cc[c]c(CC[N+](=O)[O-])c1 + [H] | 475.2 |

| substituent | molecule | product | bond dissociation enthalpy (kJ/mol) |
| --- | --- | --- | --- |
| difluoromethyl | O=C(O)c1ccc(C(F)F)cc1 | O=C(O)c1[c]cc(C(F)F)cc1 + [H] | 477.9 |
| cyano | N#Cc1ccc(C(=O)O)cc1 | N#Cc1c[c]c(C(=O)O)cc1 + [H] | 484.0 |
| methyl | Cc1ccc(C(=O)O)cc1 | Cc1c[c]c(C(=O)O)cc1 + [H] | 475.6 |
| ethyl | CCc1ccc(C(=O)O)cc1 | CCc1c[c]c(C(=O)O)cc1 + [H] | 475.5 |
| acetamido | CC(=O)Nc1ccc(C(=O)O)cc1 | CC(=O)Nc1c[c]c(C(=O)O)cc1 + [H] | 475.9 |
| phenyl | O=C(O)c1ccc(-c2ccccc2)cc1 | O=C(O)c1[c]cc(-c2ccccc2)cc1 + [H] | 476.0 |
| carbamoyl | NC(=O)c1ccc(C(=O)O)cc1 | NC(=O)c1c[c]c(C(=O)O)cc1 + [H] | 477.2 |
| carboxy | O=C(O)c1ccc(C(=O)O)cc1 | O=C(O)c1[c]cc(C(=O)O)cc1 + [H] | 478.0 |
| H | O=C(O)c1ccccc1 | O=C(O)c1[c]cccc1 + [H] | 476.2 |
| mercapto | O=C(O)c1ccc(S)cc1 | O=C(O)c1[c]cc(S)cc1 + [H] | 476.7 |
| acetyl | CC(=O)c1ccc(C(=O)O)cc1 | CC(=O)c1c[c]c(C(=O)O)cc1 + [H] | 476.5 |
| nitro | O=C(O)c1ccc([N+](=O)[O-])cc1 | O=C(O)c1[c]cc([N+](=O)[O-])cc1 + [H] | 479.7 |
| hydroxy | O=C(O)c1ccc(O)cc1 | O=C(O)c1[c]cc(O)cc1 + [H] | 476.5 |